# Calculated bond dissociation enthalpies (gas phase, 298.15 K, from a machine-learned potential, ±0.02 eV)

## CC(=O)OC(C)(N)C#N

bond: radicals formed; bond dissociation enthalpy (eV)
- C-O: CC([O])=O + C[C](N)C#N; 3.210
- C-C: CC(=O)O[C](N)C#N + methyl radical, [CH3]; 3.494
- C-N: C[C](C#N)OC(C)=O + amino radical, [NH2]; 3.630
- C-C: methyl radical, [CH3] + CC(N)(C#N)O[C]=O; 4.087
- C-H: [CH2]C(=O)OC(C)(N)C#N + hydrogen atom, [H]; 4.272
- C-O: acetyl radical, C[C]=O + CC(N)([O])C#N; 4.291
- C-H: [CH2]C(N)(C#N)OC(C)=O + hydrogen atom, [H]; 4.536
- N-H: CC(=O)OC(C)([NH])C#N + hydrogen atom, [H]; 4.604
- C-C: C[C](N)OC(C)=O + [C]#N; 4.784

## CC(C)(C)CSCc1ccc(N)cc1

- C-S: CC(C)(C)C[S] + [CH2]c1ccc(N)cc1; 2.638
- C-S: [CH2]C(C)(C)C + Nc1ccc(C[S])cc1; 3.263
- C-C: tert-butyl radical, C[C](C)C + [CH2]SCc1ccc(N)cc1; 3.468
- C-H: CC(C)(C)CS[CH]c1ccc(N)cc1 + hydrogen atom, [H]; 3.620
- C-C: methyl radical, [CH3] + C[C](C)CSCc1ccc(N)cc1; 3.712
- N-H: CC(C)(C)CSCc1ccc([NH])cc1 + hydrogen atom, [H]; 3.917
- C-H: CC(C)(C)[CH]SCc1ccc(N)cc1 + hydrogen atom, [H]; 4.057
- C-C: [CH2]SCC(C)(C)C + Nc1cc[c]cc1; 4.208
- C-H: [CH2]C(C)(C)CSCc1ccc(N)cc1 + hydrogen atom, [H]; 4.437
- C-N: CC(C)(C)CSCc1cc[c]cc1 + amino radical, [NH2]; 4.519
- C-H: CC(C)(C)CSCc1[c]cc(N)cc1 + hydrogen atom, [H]; 4.877
- C-H: CC(C)(C)CSCc1c[c]c(N)cc1 + hydrogen atom, [H]; 4.901

## CCCOC(=O)CCc1ccccc1

- C-C: [CH2]C(=O)OCCC + benzyl radical, [CH2]c1ccccc1; 3.266
- C-H: CCCOC(=O)C[CH]c1ccccc1 + hydrogen atom, [H]; 3.873
- C-C: ethyl radical, [CH2]C + [CH2]OC(=O)CCc1ccccc1; 3.907
- C-O: [CH2]CC + [O]C(=O)CCc1ccccc1; 3.939
- C-C: methyl radical, [CH3] + [CH2]COC(=O)CCc1ccccc1; 3.965
- C-C: CCCO[C]=O + [CH2]Cc1ccccc1; 4.114
- C-H: CCCOC(=O)[CH]Cc1ccccc1 + hydrogen atom, [H]; 4.156
- C-H: CC[CH]OC(=O)CCc1ccccc1 + hydrogen atom, [H]; 4.261
- C-H: C[CH]COC(=O)CCc1ccccc1 + hydrogen atom, [H]; 4.290
- C-O: CCC[O] + O=[C]CCc1ccccc1; 4.378
- C-H: [CH2]CCOC(=O)CCc1ccccc1 + hydrogen atom, [H]; 4.411
- C-C: [CH2]CC(=O)OCCC + phenyl radical, [c]1ccccc1; 4.502
- C-H: CCCOC(=O)CCc1[c]cccc1 + hydrogen atom, [H]; 4.855
- C-H: CCCOC(=O)CCc1c[c]ccc1 + hydrogen atom, [H]; 4.880
- C-H: CCCOC(=O)CCc1cc[c]cc1 + hydrogen atom, [H]; 4.896

## O=Cc1cc(F)cc(F)c1

- C-H: O=[C]c1cc(F)cc(F)c1 + hydrogen atom, [H]; 3.968
- C-C: formyl radical, [CH]=O + Fc1c[c]cc(F)c1; 4.265
- C-H: O=Cc1[c]c(F)cc(F)c1 + hydrogen atom, [H]; 5.072
- C-H: O=Cc1cc(F)[c]c(F)c1 + hydrogen atom, [H]; 5.126
- C-F: O=Cc1c[c]cc(F)c1 + fluorine atom, [F]; 5.458